Bond lengths and angles, computed (isolated molecules, atoms numbered as in the SMILES, hydrogens last)

O=C(Cc1ccnc(/C=N/O)n1)[C@@H]1CCCO1

| bond | length (Å) |
| --- | --- |
| O1=C2 | 1.209 |
| C2-C3 | 1.517 |
| C3-C4 | 1.499 |
| C4:C5 | 1.395 |
| C5:C6 | 1.381 |
| C6:N7 | 1.337 |
| N7:C8 | 1.334 |
| C8-C9 | 1.470 |
| C9=N10 | 1.276 |
| N10-O11 | 1.391 |
| C8:N12 | 1.338 |
| C2-C13 | 1.518 |
| C13-C14 | 1.532 |
| C14-C15 | 1.526 |
| C15-C16 | 1.519 |
| C16-O17 | 1.432 |
| N12:C4 | 1.331 |
| O17-C13 | 1.425 |
| C3-H18 | 1.090 |
| C3-H19 | 1.091 |
| C5-H20 | 1.080 |
| C6-H21 | 1.082 |
| C9-H22 | 1.085 |
| O11-H23 | 0.960 |
| C13-H24 | 1.094 |
| C14-H25 | 1.089 |
| C14-H26 | 1.086 |
| C15-H27 | 1.090 |
| C15-H28 | 1.088 |
| C16-H29 | 1.094 |
| C16-H30 | 1.088 |

| angle | value (degrees) |
| --- | --- |
| O1-C2-C3 | 121.8 |
| O1-C2-C13 | 119.8 |
| C3-C2-C13 | 118.3 |
| C2-C3-C4 | 112.9 |
| C3-C4-C5 | 122.2 |
| C3-C4-N12 | 116.7 |
| C5-C4-N12 | 121.2 |
| C4-C5-C6 | 117.1 |
| C5-C6-N7 | 122.6 |
| C6-N7-C8 | 115.6 |
| N7-C8-C9 | 114.7 |
| N7-C8-N12 | 126.6 |
| C9-C8-N12 | 118.6 |
| C8-C9-N10 | 120.2 |

O=C(Cc1ccnc(CCO)n1)c1ccccc1

| bond | length (Å) |
| --- | --- |
| O1=C2 | 1.215 |
| C2-C3 | 1.526 |
| C3-C4 | 1.504 |
| C4:C5 | 1.390 |
| C5:C6 | 1.384 |
| C6:N7 | 1.336 |
| N7:C8 | 1.334 |
| C8-C9 | 1.502 |
| C9-C10 | 1.523 |
| C10-O11 | 1.415 |
| C8:N12 | 1.342 |
| C2-C13 | 1.489 |
| C13:C14 | 1.398 |
| C14:C15 | 1.386 |
| C15:C16 | 1.394 |
| C16:C17 | 1.389 |
| C17:C18 | 1.391 |
| N12:C4 | 1.335 |
| C18:C13 | 1.396 |
| C3-H19 | 1.088 |
| C3-H20 | 1.087 |
| C5-H21 | 1.080 |
| C6-H22 | 1.082 |
| C9-H23 | 1.089 |
| C9-H24 | 1.093 |
| C10-H25 | 1.088 |
| C10-H26 | 1.096 |
| O11-H27 | 0.965 |
| C14-H28 | 1.080 |
| C15-H29 | 1.081 |
| C16-H30 | 1.081 |
| C17-H31 | 1.081 |
| C18-H32 | 1.080 |

| angle | value (degrees) |
| --- | --- |
| O1-C2-C3 | 119.3 |
| O1-C2-C13 | 121.5 |
| C3-C2-C13 | 119.2 |
| C2-C3-C4 | 109.8 |
| C3-C4-C5 | 121.2 |
| C3-C4-N12 | 117.8 |
| C5-C4-N12 | 121.0 |
| C4-C5-C6 | 116.7 |
| C5-C6-N7 | 122.8 |
| C6-N7-C8 | 116.3 |
| N7-C8-C9 | 117.7 |
| N7-C8-N12 | 125.3 |
| C9-C8-N12 | 117.0 |
| C8-C9-C10 | 113.2 |

O=C(Cc1ccnc(OC(F)(F)F)c1)[C@@H]1CCOCO1

| bond | length (Å) |
| --- | --- |
| O1=C2 | 1.209 |
| C2-C3 | 1.518 |
| C3-C4 | 1.507 |
| C4:C5 | 1.400 |
| C5:C6 | 1.381 |
| C6:N7 | 1.343 |
| N7:C8 | 1.310 |
| C8-O9 | 1.380 |
| O9-C10 | 1.360 |
| C10-F11 | 1.324 |
| C10-F12 | 1.325 |
| C10-F13 | 1.325 |
| C8:C14 | 1.393 |
| C2-C15 | 1.521 |
| C15-C16 | 1.518 |
| C16-C17 | 1.519 |
| C17-O18 | 1.423 |
| O18-C19 | 1.391 |
| C19-O20 | 1.409 |
| C14:C4 | 1.384 |
| O20-C15 | 1.420 |
| C3-H21 | 1.088 |
| C3-H22 | 1.088 |
| C5-H23 | 1.081 |
| C6-H24 | 1.081 |
| C14-H25 | 1.079 |
| C15-H26 | 1.103 |
| C16-H27 | 1.089 |
| C16-H28 | 1.090 |
| C17-H29 | 1.097 |
| C17-H30 | 1.086 |
| C19-H31 | 1.084 |
| C19-H32 | 1.100 |

| angle | value (degrees) |
| --- | --- |
| O1-C2-C3 | 122.2 |
| O1-C2-C15 | 120.5 |
| C3-C2-C15 | 117.3 |
| C2-C3-C4 | 109.3 |
| C3-C4-C5 | 120.2 |
| C3-C4-C14 | 121.7 |
| C5-C4-C14 | 118.1 |
| C4-C5-C6 | 118.9 |
| C5-C6-N7 | 123.5 |
| C6-N7-C8 | 116.3 |
| N7-C8-O9 | 119.7 |
| N7-C8-C14 | 125.7 |
| O9-C8-C14 | 114.6 |
| C8-O9-C10 | 120.0 |

O=C(Cc1ccnc2c1[C@@H](F)CCC2)N1CCCCCCC1

| bond | length (Å) |
| --- | --- |
| O1=C2 | 1.226 |
| C2-C3 | 1.520 |
| C3-C4 | 1.512 |
| C4:C5 | 1.389 |
| C5:C6 | 1.388 |
| C6:N7 | 1.331 |
| N7:C8 | 1.339 |
| C8:C9 | 1.400 |
| C9-C10 | 1.504 |
| C10-F11 | 1.413 |
| C10-C12 | 1.510 |
| C12-C13 | 1.520 |
| C13-C14 | 1.520 |
| C2-N15 | 1.354 |
| N15-C16 | 1.455 |
| C16-C17 | 1.526 |
| C17-C18 | 1.535 |
| C18-C19 | 1.531 |
| C19-C20 | 1.526 |
| C20-C21 | 1.524 |
| C21-C22 | 1.536 |
| C9:C4 | 1.402 |
| C22-N15 | 1.458 |
| C14-C8 | 1.506 |
| C3-H23 | 1.090 |
| C3-H24 | 1.088 |
| C5-H25 | 1.082 |
| C6-H26 | 1.083 |
| C10-H27 | 1.090 |
| C12-H28 | 1.094 |
| C12-H29 | 1.090 |
| C13-H30 | 1.092 |
| C13-H31 | 1.089 |
| C14-H32 | 1.089 |
| C14-H33 | 1.094 |
| C16-H34 | 1.093 |
| C16-H35 | 1.086 |
| C17-H36 | 1.092 |
| C17-H37 | 1.093 |
| C18-H38 | 1.092 |
| C18-H39 | 1.091 |
| C19-H40 | 1.093 |
| C19-H41 | 1.093 |
| C20-H42 | 1.093 |
| C20-H43 | 1.092 |
| C21-H44 | 1.093 |
| C21-H45 | 1.089 |
| C22-H46 | 1.090 |
| C22-H47 | 1.087 |

| angle | value (degrees) |
| --- | --- |
| O1-C2-C3 | 120.5 |
| O1-C2-N15 | 121.7 |
| C3-C2-N15 | 117.8 |
| C2-C3-C4 | 112.3 |
| C3-C4-C5 | 120.2 |
| C3-C4-C9 | 121.8 |
| C5-C4-C9 | 117.9 |
| C4-C5-C6 | 118.9 |
| C5-C6-N7 | 123.9 |
| C6-N7-C8 | 117.6 |
| N7-C8-C9 | 122.9 |
| N7-C8-C14 | 115.4 |
| C9-C8-C14 | 121.7 |
| C8-C9-C10 | 120.8 |

O=C(Cc1ccnc2ncnnc12)[C@@H]1N[C@@H](CO)N[C@H]2NC[C@@H]21

| bond | length (Å) |
| --- | --- |
| O1=C2 | 1.209 |
| C2-C3 | 1.521 |
| C3-C4 | 1.494 |
| C4:C5 | 1.366 |
| C5:C6 | 1.421 |
| C6:N7 | 1.311 |
| N7:C8 | 1.359 |
| C8:N9 | 1.348 |
| N9:C10 | 1.312 |
| C10:N11 | 1.362 |
| N11:N12 | 1.300 |
| N12:C13 | 1.355 |
| C2-C14 | 1.517 |
| C14-N15 | 1.470 |
| N15-C16 | 1.470 |
| C16-C17 | 1.523 |
| C17-O18 | 1.412 |
| C16-N19 | 1.488 |
| N19-C20 | 1.439 |
| C20-N21 | 1.480 |
| N21-C22 | 1.500 |
| C22-C23 | 1.544 |
| C13:C4 | 1.422 |
| C23-C14 | 1.528 |
| C13:C8 | 1.409 |
| C23-C20 | 1.507 |
| C3-H24 | 1.091 |
| C3-H25 | 1.092 |
| C5-H26 | 1.081 |
| C6-H27 | 1.083 |
| C10-H28 | 1.081 |
| C14-H29 | 1.094 |
| N15-H30 | 1.013 |
| C16-H31 | 1.090 |
| C17-H32 | 1.094 |
| C17-H33 | 1.088 |
| O18-H34 | 0.965 |
| N19-H35 | 1.010 |
| C20-H36 | 1.102 |
| N21-H37 | 1.013 |
| C22-H38 | 1.087 |
| C22-H39 | 1.092 |
| C23-H40 | 1.088 |

| angle | value (degrees) |
| --- | --- |
| O1-C2-C3 | 122.2 |
| O1-C2-C14 | 122.1 |
| C3-C2-C14 | 115.7 |
| C2-C3-C4 | 112.2 |
| C3-C4-C5 | 123.4 |
| C3-C4-C13 | 120.5 |
| C5-C4-C13 | 116.1 |
| C4-C5-C6 | 119.9 |
| C5-C6-N7 | 125.3 |
| C6-N7-C8 | 115.9 |
| N7-C8-N9 | 117.7 |
| N7-C8-C13 | 123.0 |
| N9-C8-C13 | 119.3 |
| C8-N9-C10 | 115.0 |